## Bond lengths and angles of C=C[C@@H]1C[C@H](N(C)C)CO1, calculated (gas phase, atoms numbered as in the SMILES, hydrogens last)

bond: length (Å)
- C1=C2: 1.331
- C2-C3: 1.491
- C3-C4: 1.523
- C4-C5: 1.523
- C5-N6: 1.453
- N6-C7: 1.453
- N6-C8: 1.454
- C5-C9: 1.528
- C9-O10: 1.424
- O10-C3: 1.433

angle: value (degrees)
- C1-C2-C3: 123.7
- C2-C3-C4: 113.9
- C2-C3-O10: 109.5
- C4-C3-O10: 105.2
- C3-C4-C5: 102.4
- C4-C5-N6: 113.9
- C4-C5-C9: 100.8
- N6-C5-C9: 112.5
- C5-N6-C7: 110.9
- C5-N6-C8: 110.6
- C7-N6-C8: 109.5
- C5-C9-O10: 106.7
- C9-O10-C3: 110.1